Computed bond strengths of C=C(COC=CCC)C(=O)OC (gas phase, 298.15 K, from a machine-learned potential, ±2 kJ/mol):

bond,radicals formed,bond dissociation enthalpy (kJ/mol)
C-H,[CH]=C(COC=CCC)C(=O)OC + [H],475.4
C-H,C=C(CO[C]=CCC)C(=O)OC + [H],460.5
C-H,C=C(COC=[C]CC)C(=O)OC + [H],459.4
C-C,C=[C]COC=CCC + CO[C]=O,437.6
C-C,[CH]=COCC(=C)C(=O)OC + [CH2]C,426.0
C-H,[CH2]CC=COCC(=C)C(=O)OC + [H],424.9
C-C,C=[C]C(=O)OC + [CH2]OC=CCC,421.2
C-O,C=C(C[O])C(=O)OC + [CH]=CCC,419.7
C-O,C=C([C]=O)COC=CCC + C[O],417.5
C-H,[CH2]OC(=O)C(=C)COC=CCC + [H],415.1
C-O,C=C(COC=CCC)C([O])=O + [CH3],368.9
C-H,C=C(COC=C[CH]C)C(=O)OC + [H],356.8
C-H,C=C([CH]OC=CCC)C(=O)OC + [H],346.8
C-C,[CH2]C=COCC(=C)C(=O)OC + [CH3],309.5
C-O,[CH2]C(=C)C(=O)OC + CCC=C[O],203.7